**Acidities of NCCP, computed (isolated molecules, 298.15 K, machine-learned potential, ±0.016 eV)**

ion formed: atom, deprotonation enthalpy (eV)
[NH-]CCP: N, 16.952